# Isomers of C11H12N2O2 (computed, isolated molecules, 298.15 K, machine-learned potential, ±0.2 kcal/mol)

| isomer | relative enthalpy (kcal/mol) |
| --- | --- |
| C=C(CO/C=C\C(N)=O)c1ccncc1 | 0.5 |
| C=C(CO/C=C/C(N)=O)c1ccncc1 | 0.0 |